Computed conformers (isolated molecules, atoms numbered as in the SMILES, hydrogens last, machine-learned potential, ±0.4 kJ/mol)

CC(=O)OCc1ccco1:

| conformer | shape | energy above the lowest (kJ/mol) |
| --- | --- | --- |
| 1 | C1-C2-O4-C5 177°; C2-O4-C5-C6 -81°; O4-C5-C6-C7 92° | 0.00 |
| 2 | C1-C2-O4-C5 179°; C2-O4-C5-C6 -179°; O4-C5-C6-C7 105° | 2.77 |
| 3 | C1-C2-O4-C5 178°; C2-O4-C5-C6 180°; O4-C5-C6-C7 -106° | 2.89 |
| 4 | C1-C2-O4-C5 -180°; C2-O4-C5-C6 -178°; O4-C5-C6-C7 2° | 6.98 |

C[S@@](=O)[C@@H]1C=CCC[C@@H]1c1ccc(F)cc1:

| conformer | shape | energy above the lowest (kJ/mol) |
| --- | --- | --- |
| 1 | C1-S2-C4-C5 -49°; C8-C9-C10-C11 -30° | 0.00 |
| 2 | C1-S2-C4-C5 -143°; C8-C9-C10-C11 -31° | 3.21 |
| 3 | C1-S2-C4-C5 -174°; C8-C9-C10-C11 93° | 3.70 |
| 4 | C1-S2-C4-C5 -84°; C8-C9-C10-C11 87° | 13.31 |
| 5 | C1-S2-C4-C5 60°; C8-C9-C10-C11 120° | 16.17 |

C[S@@](=O)[C@H]1C=CCC[C@@H]1c1ccc(F)cc1:

| conformer | shape | energy above the lowest (kJ/mol) |
| --- | --- | --- |
| 1 | C1-S2-C4-C5 149°; C8-C9-C10-C11 122° | 0.00 |
| 2 | C1-S2-C4-C5 -61°; C8-C9-C10-C11 116° | 0.11 |
| 3 | C1-S2-C4-C5 158°; C8-C9-C10-C11 -89° | 2.01 |
| 4 | C1-S2-C4-C5 -61°; C8-C9-C10-C11 -88° | 4.82 |

CNCc1nnn(CC(N)=O)c1[Si](C)(C)C:

| conformer | shape | energy above the lowest (kJ/mol) |
| --- | --- | --- |
| 1 | C1-N2-C3-C4 -176°; N2-C3-C4-N5 110°; N6-N7-C8-C9 85°; N7-C8-C9-N10 -28°; C8-C9-N10-H25 -173° | 0.00 |
| 2 | C1-N2-C3-C4 -177°; N2-C3-C4-N5 115°; N6-N7-C8-C9 -95°; N7-C8-C9-N10 43°; C8-C9-N10-H25 177° | 0.33 |
| 3 | C1-N2-C3-C4 69°; N2-C3-C4-N5 -121°; N6-N7-C8-C9 95°; N7-C8-C9-N10 -42°; C8-C9-N10-H25 -4° | 0.99 |
| 4 | C1-N2-C3-C4 69°; N2-C3-C4-N5 -116°; N6-N7-C8-C9 -86°; N7-C8-C9-N10 28°; C8-C9-N10-H25 172° | 2.33 |